Calculated positions (bohr), relaxed molecules. Atoms in no particular order

25
C7H15NO2
H -4.553 2.957 1.798
H 1.344 -5.510 -2.546
H -1.885 0.872 -1.468
N -0.051 -4.202 -2.460
H -3.316 0.119 3.014
H -2.205 5.552 -1.282
C -0.839 -3.820 0.173
C -2.812 1.990 2.320
C 1.069 -2.247 1.647
H -2.660 -2.862 0.136
H 2.895 -3.217 1.642
H -1.958 3.030 3.884
H 0.450 -2.241 3.614
H -1.123 -5.610 1.165
O 5.288 2.218 -0.877
C 1.462 0.526 0.827
H -1.496 -4.874 -3.513
H 0.529 5.658 0.632
H 1.720 -1.527 -3.283
C -0.992 1.902 0.087
C -0.446 4.580 -0.831
H 2.249 1.526 2.450
C 3.476 0.878 -1.201
H 0.742 4.588 -2.510
O 3.113 -0.290 -3.413

Bonds of each atom but hydrogen, with their lengths:
N4: H2 1.914, C7 2.775, H17 1.910
C7: N4 2.775, C9 2.879, H10 2.058, H14 2.066
C8: H1 2.059, H5 2.058, H12 2.063, C20 2.882
C9: C7 2.879, H11 2.068, H13 2.062, C16 2.918
O15: C23 2.277
C16: C9 2.918, C20 2.909, H22 2.062, C23 2.880
C20: H3 2.068, C8 2.882, C16 2.909, C21 2.883
C21: H6 2.060, H18 2.062, C20 2.883, H24 2.057
C23: O15 2.277, C16 2.880, O25 2.528
O25: H19 1.867, C23 2.528

Double bond: O15=C23

SMILES: CC(C)[C@@H](CCN)C(=O)O

Atoms in the order of the SMILES: C8, C20, C21, C16, C9, C7, N4, C23, O15, O25

24
C9H13NO
C 0.295 -1.659 -2.144
H -1.662 3.798 0.629
H 1.436 3.420 -0.530
H 3.250 -3.679 -4.151
C -1.226 0.832 -2.250
H -0.984 1.825 -4.038
C 3.867 0.186 -4.548
H 1.591 -3.486 1.344
H 3.648 -1.130 0.171
C -3.015 1.064 5.401
C -2.013 -0.514 3.253
C -0.283 2.410 -0.016
H -3.041 3.059 4.893
H -1.000 -3.257 -2.213
H -1.751 0.866 7.016
C 1.666 -1.646 0.430
N 5.189 1.924 -4.618
C 2.130 -1.963 -4.364
H 1.625 1.206 3.441
C 0.386 0.412 1.997
O -3.086 -2.415 2.548
H 1.102 -2.109 -6.143
H -4.896 0.436 5.922
H -3.230 0.423 -2.033

Bonds of each atom but hydrogen, with their lengths:
C1: C5 2.921, H14 2.058, C16 2.916, C18 2.896
C5: C1 2.921, H6 2.060, C12 2.893, H24 2.057
C7: N17 2.185, C18 2.769
C10: C11 2.847, H13 2.059, H15 2.060, H23 2.050
C11: C10 2.847, C20 2.862, O21 2.294
C12: H2 2.060, H3 2.059, C5 2.893, C20 2.914
C16: C1 2.916, H8 2.056, H9 2.064, C20 2.886
N17: C7 2.185
C18: C1 2.896, H4 2.060, C7 2.769, H22 2.060
C20: C11 2.862, C12 2.914, C16 2.886, H19 2.062
O21: C11 2.294

Double bond: C11=O21
Triple bond: C7#N17

SMILES: CC(=O)[C@@H]1CC[C@@H](CC#N)C1

Atoms in the order of the SMILES: C10, C11, O21, C20, C12, C5, C1, C18, C7, N17, C16